Conformers of O=C[C@H]1CCSC[C@@H]2OCC[C@@H]12, calculated (isolated molecules, atoms numbered as in the SMILES, hydrogens last, machine-learned potential, ±0.004 eV)

conformer: shape, energy above the lowest (eV)
1: O1-C2-C3-C4 -167°, 0.000
2: O1-C2-C3-C4 149°, 0.005
3: O1-C2-C3-C4 20°, 0.031
4: O1-C2-C3-C4 109°, 0.039
5: O1-C2-C3-C4 -23°, 0.167